Distorted molecules: computed positions (nm) and forces (kJ/mol/nm, ±9); atoms in the order of the SMILES, hydrogens last

**C=C(C)[C@@](N)(C#N)CN**

Energy above the relaxed shape: 418.3 kJ/mol

atom  x (nm)   y (nm)   z (nm)   Fx (kJ/mol/nm)  Fy (kJ/mol/nm)  Fz (kJ/mol/nm)
C1    0.0071   -0.1592  -0.1713  97              -4173           -2984
C2    -0.0194  -0.0483  -0.1175  -4436           5050            -263
C3    -0.1339  0.0459   -0.1650  -2067           -6853           1
C4    0.0313   0.0063   0.0044   6083            1407            2904
N5    0.1714   -0.0470  0.0283   -435            -822            986
C6    0.0588   0.1567   -0.0020  377             6415            -684
N7    0.0828   0.2791   -0.0104  -1338           -7227           594
C8    -0.0429  -0.0300  0.1305   -270            4165            2760
N9    0.0271   0.0145   0.2662   4774            11639           -16916
H10   -0.0510  -0.2028  -0.2576  730             845             965
H11   0.0866   -0.2176  -0.1346  720             -721            414
H12   -0.1934  0.0017   -0.2491  661             -214            544
H13   -0.1101  0.1308   -0.2021  2276            5620            -1863
H14   -0.2099  0.0593   -0.0924  -411            236             1124
H15   0.2375   -0.0204  -0.0408  260             347             -784
H16   0.2132   -0.0269  0.1207   -990            118             -665
H17   -0.1354  0.0348   0.1252   143             -1877           138
H18   -0.0356  -0.1318  0.1413   -1090           -2407           -224
H19   0.0182   0.1319   0.2694   304             -4348           295
H20   0.0038   -0.0208  0.3358   -5386           -7200           13654

**C#CCC/C(O)=C\c1ccc(N)cc1**

Energy above the relaxed shape: 805.7 kJ/mol

atom  x (nm)   y (nm)   z (nm)   Fx (kJ/mol/nm)  Fy (kJ/mol/nm)  Fz (kJ/mol/nm)
C1    0.3005   0.1243   0.3476   1475            -1060           982
C2    0.1859   0.0783   0.3345   1533            331             117
C3    0.0450   0.0378   0.2969   6439            -1614           -5453
C4    0.0100   0.1292   0.1830   -1333           2253            524
C5    -0.1275  0.0965   0.1407   -46             2631            7404
O6    -0.2303  0.1178   0.2833   5168            -176            -1914
C7    -0.1691  0.0167   0.0546   -7763           -1782           -7212
C8    -0.1114  -0.0240  -0.0762  6470            -538            3404
C9    0.0293   -0.0714  -0.0536  -1776           -3732           -1448
C10   0.0978   -0.1287  -0.1752  -2308           2657            8161
C11   0.0433   -0.1043  -0.2879  1263            -470            -10549
N12   0.1211   -0.1518  -0.4149  3634            1874            11046
C13   -0.0676  -0.0289  -0.3244  -305            -181            7877
C14   -0.1400  0.0076   -0.2047  -2408           668             -1688
H15   0.4188   0.1331   0.3798   -3871           -55             -1118
H16   -0.0094  0.0362   0.3755   -4021           295             4706
H17   0.0482   -0.0668  0.2508   82              1032            954
H18   0.0097   0.2334   0.2339   142             -1242           -1507
H19   0.0728   0.1186   0.0907   -86             308             1220
H20   -0.3116  0.1203   0.2430   -2943           41              -1454
H21   -0.3113  0.0262   0.0266   3673            -630            1415
H22   0.0502   -0.1311  0.0467   -69             1822            -1909
H23   0.1750   -0.1859  -0.1456  2703            -1800           -173
H24   0.1847   -0.2248  -0.4016  574             -1016           82
H25   0.0733   -0.1494  -0.4863  -5673           -121            -8643
H26   -0.1165  -0.0059  -0.4078  -912            500             -3683
H27   -0.2394  0.0558   -0.2022  359             2               -1144